# Electron affinities of radicals (computed, isolated molecules, 298.15 K, from a machine-learned potential, ±0.6 kcal/mol)

radical: anion | electron affinity (kcal/mol)
CN(C)c1ccc2cccc(C[NH])c2c1: CN(C)c1ccc2cccc(C[NH-])c2c1 | 26.1
CN(C)c1ccc2cccc(C[O])c2c1: CN(C)c1ccc2cccc(C[O-])c2c1 | 51.8